**Bond dissociation enthalpies (calculated, isolated molecules, 298.15 K, ±1.9 kJ/mol)**

COC1=CC(CO)C1:

bond: radicals formed, bond dissociation enthalpy (kJ/mol)
C-O: [CH3] (methyl radical) + [O]C1=CC(CO)C1, 250
C-O: C[O] (methoxy radical) + OCC1C=[C]C1, 444
C-C: COC1=C[CH]C1 + [CH2]O, 341
C-O: [CH2]C1C=C(OC)C1 + [OH] (hydroxyl radical), 395
C-H: [CH2]OC1=CC(CO)C1 + [H] (hydrogen atom), 414
C-H: COC1=[C]C(CO)C1 + [H] (hydrogen atom), 475
C-H: COC1=C[C](CO)C1 + [H] (hydrogen atom), 392
C-H: COC1=CC([CH]O)C1 + [H] (hydrogen atom), 392
O-H: COC1=CC(C[O])C1 + [H] (hydrogen atom), 442
C-H: COC1=CC(CO)[CH]1 + [H] (hydrogen atom), 392

Cc1cc(CN)no1:

C-C: [CH3] (methyl radical) + NCc1c[c]on1, 469
C-C: Cc1c[c]no1 + [CH2]N, 423
C-N: [CH2]c1cc(C)on1 + [NH2] (amino radical), 319
C-H: [CH2]c1cc(CN)no1 + [H] (hydrogen atom), 377
C-H: Cc1[c]c(CN)no1 + [H] (hydrogen atom), 507
C-H: Cc1cc([CH]N)no1 + [H] (hydrogen atom), 349
N-H: Cc1cc(C[NH])no1 + [H] (hydrogen atom), 421

O=CC1CNC1:

C-C: [CH]=O (formyl radical) + [CH]1CNC1, 354
C-H: O=[C]C1CNC1 + [H] (hydrogen atom), 374
C-H: O=C[C]1CNC1 + [H] (hydrogen atom), 381
C-H: O=CC1[CH]NC1 + [H] (hydrogen atom), 389
N-H: O=CC1C[N]C1 + [H] (hydrogen atom), 394

O=C(CCF)ON=CO:

C-C: O=[C]ON=CO + [CH2]CF, 388
C-C: [CH2]C(=O)ON=CO + [CH2]F, 367
C-F: [CH2]CC(=O)ON=CO + [F] (fluorine atom), 470
C-O: O=[C]CCF + [O]N=CO, 345
N-O: [O]C(=O)CCF + [N]=CO, 238
C-O: [CH]=NOC(=O)CCF + [OH] (hydroxyl radical), 468
C-H: O=C([CH]CF)ON=CO + [H] (hydrogen atom), 401
C-H: O=C(C[CH]F)ON=CO + [H] (hydrogen atom), 420
C-H: O=C(CCF)ON=[C]O + [H] (hydrogen atom), 471
O-H: [O]C=NOC(=O)CCF + [H] (hydrogen atom), 388

C#CCC[SiH2]Br:

C-C: [C]#C + [CH2]C[SiH2]Br, 511
C-C: C#C[CH2] + [CH2][SiH2]Br, 317
C-Si: C#CC[CH2] + [SiH2]Br, 369
Br-Si: C#CCC[SiH2] + [Br] (bromine atom), 404
C-H: [C]#CCC[SiH2]Br + [H] (hydrogen atom), 558
C-H: C#C[CH]C[SiH2]Br + [H] (hydrogen atom), 364
C-H: C#CC[CH][SiH2]Br + [H] (hydrogen atom), 411
Si-H: C#CCC[SiH]Br + [H] (hydrogen atom), 384

C#Cc1cnc(N)cn1:

C-C: [C]#C + Nc1cn[c]cn1, 567
C-N: C#Cc1cn[c]cn1 + [NH2] (amino radical), 445
C-H: [C]#Cc1cnc(N)cn1 + [H] (hydrogen atom), 543
C-H: C#Cc1[c]nc(N)cn1 + [H] (hydrogen atom), 453
N-H: C#Cc1cnc([NH])cn1 + [H] (hydrogen atom), 393
C-H: C#Cc1cnc(N)[c]n1 + [H] (hydrogen atom), 442

O=CC(=O)CC(=O)O:

C-C: [CH]=O (formyl radical) + O=[C]CC(=O)O, 307
C-C: O=[C]C=O + [CH2]C(=O)O, 325
C-C: [CH2]C(=O)C=O + O=[C]O, 349
C-O: O=[C]CC(=O)C=O + [OH] (hydroxyl radical), 458
C-H: O=[C]C(=O)CC(=O)O + [H] (hydrogen atom), 366
C-H: O=CC(=O)[CH]C(=O)O + [H] (hydrogen atom), 388
O-H: [O]C(=O)CC(=O)C=O + [H] (hydrogen atom), 467

NC(=O)n1cnnn1:

C-N: [NH2] (amino radical) + O=[C]n1cnnn1, 456
C-N: N[C]=O + C1=NN=N[N]1, 421
N-H: [NH]C(=O)n1cnnn1 + [H] (hydrogen atom), 495
C-H: NC(=O)n1[c]nnn1 + [H] (hydrogen atom), 513